Calculated forces (±0.009 eV/Å), one bond to hydrogen stretched or pressed. Atoms in the order of the SMILES, hydrogens last

molecule                     bond    relaxed length (Å)  length (Å)  force on H, away from its neighbour (eV/Å)  energy above the relaxed shape (eV)
C=C[C@H](C=O)C[C@H](C=C)COC  C6–H18  1.09                1.41        -4.36                                       0.97